Calculated conformers (isolated molecules, atoms numbered as in the SMILES, hydrogens last, machine-learned potential, ±0.4 kJ/mol)

COC(=O)c1nocc1S(=O)(=O)c1ccccc1:

conformer: shape, energy above the lowest (kJ/mol)
1: C1-O2-C3-O4 1°; O2-C3-C5-N6 23°; C8-C9-S10-O11 -4°; C9-S10-C13-C14 102°, 0.00
2: C1-O2-C3-O4 2°; O2-C3-C5-N6 -148°; C8-C9-S10-O11 -132°; C9-S10-C13-C14 -65°, 5.30

COC(=O)c1nonc1C:

1: C1-O2-C3-O4 0°; O2-C3-C5-N6 0°, 0.00
2: C1-O2-C3-O4 0°; O2-C3-C5-N6 -180°, 6.74
3: C1-O2-C3-O4 173°; O2-C3-C5-N6 -27°, 30.08

COC(=O)c1nsc(Cl)n1:

1: C1-O2-C3-O4 0°; O2-C3-C5-N6 0°, 0.00
2: C1-O2-C3-O4 0°; O2-C3-C5-N6 -179°, 0.80